Calculated geometry (isolated molecules, Å, at the energy minimum):

19
C8H7F3O
H -0.4187 0.4594 1.8879
H -0.3161 -1.9867 2.2000
F -2.8326 0.4535 -2.0244
C 1.4500 0.9992 -0.7454
H 2.4639 1.1476 -0.4241
C -2.0948 0.1376 -0.9541
C 0.3247 -1.5623 1.4433
C 0.3596 0.4770 -0.1322
C 0.2587 -0.0720 1.2336
C -0.6913 0.5819 -1.1101
O 1.1577 1.4105 -2.0122
H 2.3753 -0.7358 1.3056
F -2.1871 -1.1886 -0.7858
F -2.6790 0.6984 0.1145
C -0.1518 1.1506 -2.2140
C 1.4647 -0.6889 1.8831
H -0.5585 1.4159 -3.1717
H 0.4717 -2.1735 0.5660
H 1.6035 -0.5238 2.9400

Structure: FC(F)(F)c1cocc1C1CC1

17
C7H8O2
C 0.2782 1.1824 0.3113
C 1.8022 0.2332 2.0246
H 2.0471 2.0777 0.9821
C -0.5012 0.8849 -0.5574
C -1.5415 -1.0177 -1.7421
H 0.7447 2.0818 2.1421
O -0.9623 -1.8435 -1.0945
H -2.4345 -2.2921 -2.7722
H 1.9588 -1.8471 2.2097
H 0.7934 -1.2420 0.9015
C 1.2310 1.4693 1.3791
C 1.4991 -1.0185 1.6909
O -2.4068 -1.3282 -2.7299
H 2.5129 0.4237 2.8201
C -1.4356 0.4841 -1.5980
H -1.1470 0.8881 -2.5693
H -2.4386 0.8640 -1.3979

Structure: C=CCC#CCC(=O)O

39
C14H19F2N3O
H 1.2951 2.0505 -1.2808
O -1.5335 2.0625 1.6685
C -3.7369 -1.6270 1.5381
C -5.0627 -1.8807 1.8530
H -6.9368 -1.0311 2.4761
N 4.5931 0.0311 -2.2745
H 3.1684 -0.9589 -3.5315
H 5.1410 -0.8045 -2.1134
C 2.0996 0.1382 -0.5034
C 2.3980 0.9441 -2.8033
H -1.3961 -1.0059 0.9812
C 2.1839 1.4258 -1.3676
C -5.3968 0.4538 2.2809
C -4.0679 0.7250 1.9696
H 3.2020 -1.7098 -0.9423
H -5.4359 -2.8936 1.8053
C 3.2203 -0.3280 -2.6384
N -1.8775 -0.1665 1.2536
C 2.5425 -1.0070 -1.4513
F 0.5489 -1.3710 0.4756
H 0.6460 1.7265 0.8387
H 2.7742 1.0913 1.3403
H 1.6786 -1.5647 -1.8090
H 2.9015 -0.6688 1.3458
C -5.9034 -0.8381 2.2283
H -6.0406 1.2726 2.5693
H 2.8925 1.6878 -3.4287
C -3.2311 -0.3260 1.5953
H 5.0379 0.5259 -3.0371
C -1.1467 0.9800 1.2805
H -3.6799 1.7275 2.0187
H 1.4420 0.6940 -3.2640
H 4.0327 0.3033 0.3865
F -0.1538 -0.1735 -1.1765
H 3.0400 2.0104 -1.0365
H -3.0842 -2.4397 1.2446
N 0.1817 0.8345 0.8531
C 3.0023 0.2210 0.7256
C 0.6616 -0.1107 -0.0703

Structure: C[C@@]1(C(F)(F)NC(=O)Nc2ccccc2)CC[C@@H](N)C1

26
C6H7ClF4N2O5S
C 1.0125 -2.1214 2.1294
O -0.5435 0.8942 -2.5469
O 0.9354 0.3836 2.8616
F 2.6201 1.1896 0.6560
H 0.6458 -1.1401 -1.4557
C -0.1824 1.3199 -0.1887
S 0.2732 -0.5234 1.9809
H 2.0809 -2.0262 2.2721
Cl -1.0259 2.1475 1.1018
N -2.4438 1.5535 -1.3297
O -1.1428 -0.7257 2.0458
N 0.0873 -1.0751 -0.6119
H -1.6241 -1.2549 -1.8377
H -0.3511 1.8252 -2.7111
C -1.1359 0.7811 -1.3140
H -1.9470 -0.8257 -0.1369
H 0.7586 -2.7172 1.2596
O -2.3986 2.6351 -1.8917
F 2.7820 -0.9311 0.3366
C 0.6083 0.0011 0.2180
O -3.4129 1.0567 -0.7914
C 2.1191 0.1751 -0.0199
F 0.6611 2.2305 -0.7478
H 0.5333 -2.5230 3.0204
F 2.3694 0.3568 -1.3190
C -1.2791 -0.6862 -0.9801

Structure: CS(=O)(=O)[C@@]1(C(F)(F)F)NC[C@@](O)([N+](=O)[O-])[C@@]1(F)Cl

17
C8H7NO
C 0.1722 -0.1066 -1.3518
C 0.6277 -0.0957 0.0471
H 2.7151 0.0807 -0.4558
O -3.1682 0.8593 -2.3020
H 0.9515 -0.0719 -2.1070
H -2.6683 1.6646 -2.1442
C -0.2536 -0.1874 1.1248
C -1.0874 -0.1551 -1.7265
H -1.3179 -0.2744 0.9557
N 1.5587 -0.0680 2.7028
C -2.3448 -0.2120 -2.0851
C 0.2556 -0.1696 2.4131
H 3.4461 0.1008 1.9102
C 1.9849 0.0084 0.3389
H -0.4126 -0.2418 3.2612
C 2.3945 0.0191 1.6674
H -2.8536 -1.1504 -2.2488

Structure: OC=C=Cc1ccncc1

44
C14H21N5O4
C -0.0159 0.1449 5.6781
O 1.2751 -0.2879 6.0522
C 1.8807 -0.6284 2.0758
H -0.9115 0.6516 -2.9516
C -1.8928 1.0386 -2.6713
N 3.6762 -2.2303 -1.7749
H -3.5365 1.9860 -3.7229
H -4.2488 -0.3695 -4.0954
N 1.9598 -0.7704 -0.3082
H 2.7083 -1.3299 2.0846
H -0.9674 1.6779 4.5011
O 3.5127 -3.5401 -1.2107
H -2.4159 2.8976 -1.8351
H 2.9626 -0.8867 -0.2623
C -1.1446 2.1108 -0.5378
H 1.9382 -2.7428 -2.8853
H -0.4845 0.5436 6.5763
C -3.2135 -0.1688 -3.8359
N 1.4857 -0.1629 3.2552
O 0.2037 -1.3623 -1.6471
H -2.1995 1.6171 -4.8351
H 0.7083 2.0080 4.9292
H 1.7224 -0.4978 5.2209
H -2.3985 -1.0289 -1.8937
C 1.4034 -1.3306 -1.4010
C 2.4069 -1.8899 -2.3938
C -0.1749 1.1136 2.0962
C -2.8384 -0.1403 -2.3375
H -3.6718 0.2118 -1.7295
N -1.7446 2.1516 -1.7674
H -0.9858 1.8209 2.1371
C 0.0195 1.2251 4.6027
H 4.3641 -2.3631 -2.5069
H -0.6246 -0.6972 5.3288
C 0.2492 0.6365 0.8539
C 0.4611 0.7058 3.2613
N -0.3433 0.9981 -0.3463
H 3.8519 -3.4473 -0.3176
H -2.5668 -0.8442 -4.3922
C 1.3235 -0.2679 0.8560
H 2.5968 -1.1160 -3.1402
C -2.7219 1.2930 -3.9386
O -1.2817 3.0008 0.2819
H -0.3269 0.2699 -1.0527

Structure: O=C(CNO)Nc1cnc(CCO)cc1NC(=O)NC1CCC1